Proton affinities, computed (isolated molecules, 298.15 K, ±0.5 kcal/mol)

**COC(=O)CC(=S)OCc1ccncc1**

ion formed                   atom  proton affinity (kcal/mol)
COC(=O)CC(=S)OCc1cc[nH+]cc1  N     231.0
COC(=[OH+])CC(=S)OCc1ccncc1  O     207.5
COC(=O)CC(=[SH+])OCc1ccncc1  S     207.5
C[OH+]C(=O)CC(=S)OCc1ccncc1  O     184.6

**O=C(Nc1ncno1)c1cncnc1**

ion formed                 atom  proton affinity (kcal/mol)
O=C(Nc1[nH+]cno1)c1cncnc1  N     210.8
O=C(Nc1ncno1)c1cnc[nH+]c1  N     210.3
O=C(Nc1nc[nH+]o1)c1cncnc1  N     198.7
[OH+]=C(Nc1ncno1)c1cncnc1  O     196.1

**C=Cc1nc2ccc(C(=O)OC)cc2[nH]1**

ion formed                        atom  proton affinity (kcal/mol)
C=Cc1[nH]c2cc(C(=O)OC)ccc2[nH+]1  N     228.3
C=Cc1nc2ccc(C(=[OH+])OC)cc2[nH]1  O     209.2

**COCCc1cccc(C#N)c1**

ion formed             atom  proton affinity (kcal/mol)
COCCc1cccc(C#[NH+])c1  N     198.9
C[OH+]CCc1cccc(C#N)c1  O     194.1

**Oc1cc(-c2ccc(C(F)(F)F)cc2)ccn1**

ion formed                           atom  proton affinity (kcal/mol)
Oc1cc(-c2ccc(C(F)(F)F)cc2)cc[nH+]1   N     219.3
[OH2+]c1cc(-c2ccc(C(F)(F)F)cc2)ccn1  O     175.6

**N#CCc1cccc(CCl)c1**

ion formed             atom  proton affinity (kcal/mol)
[NH+]#CCc1cccc(CCl)c1  N     191.9

**CC(O)COS(=O)(=O)O**

ion formed              atom  proton affinity (kcal/mol)
CC([OH2+])COS(=O)(=O)O  O     192.9
CC(O)C[OH+]S(=O)(=O)O   O     174.9

**OCCC1CCCC2NCNCC12**

ion formed              atom  proton affinity (kcal/mol)
OCCC1CCCC2NC[NH2+]CC12  N     235.9
OCCC1CCCC2[NH2+]CNCC12  N     235.1

**CCc1nccc(C=O)n1**

ion formed           atom  proton affinity (kcal/mol)
CCc1nccc(C=O)[nH+]1  N     215.3
CCc1nc(C=O)cc[nH+]1  N     213.7
CCc1nccc(C=[OH+])n1  O     194.6

**COC(Cl)(CCC(C)=O)OC**

ion formed               atom  proton affinity (kcal/mol)
COC(Cl)(CCC(C)=[OH+])OC  O     212.2

**CC(=O)OCC=O**

ion formed       atom  proton affinity (kcal/mol)
CC(=[OH+])OCC=O  O     196.3
CC(=O)[OH+]CC=O  O     181.4